Distorted molecules, calculated positions (pm), relaxed positions (pm), forces (nN, ±0.014) and work on the way back, half of force times distance (zJ). Atoms in the order of the SMILES, hydrogens last

# COc1ccc(/C=C/C=N/Cl)cc1

atom x y z x0 y0 z0 Fx Fy Fz work
C1 -188.2 398.5 -84.4 -189.2 400.0 -83.7 -0.945 1.465 -0.501 1
O2 -210.9 265.5 -122.8 -214.4 265.7 -120.7 -1.019 0.552 -0.439 1
C3 -131.1 172.1 -71.3 -130.9 171.5 -70.6 1.219 -0.895 0.634 1
C4 -24.8 199.2 15.3 -24.6 197.7 15.2 0.164 -1.670 0.421 1
C5 53.0 87.8 63.1 54.5 92.0 59.6 -1.037 3.958 -1.299 10
C6 31.1 -39.3 18.1 30.5 -39.4 20.5 -0.403 -2.175 0.606 1
C7 120.8 -145.7 71.7 118.1 -145.1 69.5 -2.909 -2.217 -3.266 7
C8 112.6 -279.6 38.5 110.8 -276.2 40.5 1.327 5.127 2.319 10
C9 206.7 -371.0 93.2 206.2 -369.7 95.7 1.562 2.547 1.987 4
N10 194.6 -492.1 61.8 196.6 -494.0 64.9 1.034 -3.336 0.026 4
Cl11 320.3 -589.4 138.5 319.1 -590.6 139.6 -0.575 0.112 -0.366 0
C12 -81.1 -63.3 -67.5 -77.7 -63.4 -65.7 1.113 -0.075 0.319 2
C13 -160.5 40.1 -112.8 -157.1 39.9 -110.6 2.494 0.015 2.018 6
H14 -200.3 414.6 23.7 -200.0 413.8 24.0 0.200 -0.293 -0.450 0
H15 -90.3 433.2 -118.3 -89.3 431.2 -114.6 0.037 -0.072 0.252 1
H16 -265.4 456.8 -137.4 -263.4 459.7 -135.6 0.645 -0.381 0.524 1
H17 -4.2 301.8 47.6 -2.4 298.0 48.0 0.030 -1.030 -0.139 2
H18 135.1 112.1 128.0 137.2 112.9 126.3 0.344 -0.284 0.390 0
H19 197.7 -111.4 134.7 197.7 -112.4 135.8 1.488 0.459 1.239 0
H20 35.5 -314.2 -21.8 34.8 -317.2 -24.7 -1.747 -1.139 -1.665 5
H21 285.4 -331.0 163.8 284.0 -332.1 161.9 -1.268 -0.820 -1.331 3
H22 -99.6 -165.8 -98.2 -99.9 -164.2 -98.2 -0.238 0.376 -0.089 0
H23 -241.9 22.8 -176.6 -240.5 21.9 -177.0 -1.520 -0.222 -1.189 -1

Sum of the work: 59 zJ. Energy above the relaxed shape: 60 zJ

# CC(=O)N[C@H]1CC(=O)N([N+](=O)[O-])C1

atom x y z x0 y0 z0 Fx Fy Fz work
C1 50.3 116.6 311.0 49.5 114.9 313.0 -1.935 -0.537 3.808 5
C2 -40.7 64.4 204.6 -42.9 67.7 204.0 -1.319 0.829 -1.697 3
O3 -149.8 12.7 230.2 -149.4 13.1 226.8 2.434 0.791 -1.093 3
N4 3.9 87.9 72.5 -1.2 89.9 76.1 -7.228 -3.640 4.219 22
C5 -83.9 53.7 -35.0 -84.4 50.6 -35.6 -1.810 -2.390 -1.459 5
C6 -24.3 102.6 -167.4 -25.3 103.4 -165.5 -2.924 1.459 1.263 3
C7 62.7 -5.5 -210.0 71.4 -4.0 -212.5 9.577 -0.691 -8.236 51
O8 154.1 -1.5 -298.7 155.7 5.4 -296.8 -4.762 1.083 3.840 4
N9 41.3 -118.1 -140.5 37.4 -117.9 -136.9 -5.234 -0.126 3.661 17
N10 84.1 -247.0 -166.9 82.9 -246.6 -165.6 -2.727 0.008 1.813 3
O11 186.0 -258.9 -222.6 187.1 -256.4 -225.9 4.237 -0.809 -2.514 5
O12 11.7 -334.5 -121.7 11.9 -336.5 -124.2 -0.259 -0.063 -0.144 0
C13 -83.4 -101.1 -62.5 -82.8 -101.5 -55.6 3.215 -1.065 7.103 26
H14 143.2 157.9 278.1 142.5 156.8 275.1 0.779 0.403 -0.528 0
H15 69.8 28.3 377.7 71.6 30.9 378.4 0.007 1.484 -0.768 2
H16 -6.3 193.2 377.0 -2.4 190.3 371.9 1.438 -1.995 -2.001 11
H17 85.7 132.5 60.9 87.2 134.5 59.6 5.007 2.859 -1.136 7
H18 -194.4 75.9 -16.4 -185.9 84.7 -17.1 2.748 0.625 0.008 14
H19 26.2 196.6 -157.8 25.0 199.4 -156.9 0.737 0.650 -0.172 0
H20 -104.7 117.5 -239.8 -102.4 112.8 -242.1 0.209 -0.216 -0.178 1
H21 -73.7 -159.7 43.1 -74.2 -155.1 38.2 -0.504 2.177 -4.242 16
H22 -170.8 -133.9 -110.1 -171.1 -136.4 -108.9 -1.687 -0.837 -1.547 0

Sum of the work: 199 zJ. Energy above the relaxed shape: 204 zJ